## Reaction enthalpies from bond strengths, calculated (gas phase, 298.15 K, bond dissociation enthalpies in kcal/mol, ±0.5 kcal/mol)

C=CC(=C)B(O)O + hydrogen peroxide (OO) → water (O) + C=CC(=CO)B(O)O: ΔH -71.9 kcal/mol
  broken: H-C in C=CC(=C)B(O)O 110.2, O-O in hydrogen peroxide (OO) 50.1
  formed: H-O in water (O) 118.6, C-O in C=CC(=CO)B(O)O 113.6